Reaction enthalpies from bond strengths (calculated, isolated molecules, 298.15 K, bond dissociation enthalpies in kJ/mol, from a machine-learned potential, ±2 kJ/mol)

NCC(N)C(=O)NCO + hydrogen peroxide (OO) -> NC(CO)C(=O)NCO + hydroxylamine (NO); broken C-N in NCC(N)C(=O)NCO 370.0, O-O in hydrogen peroxide (OO) 209.5; formed C-O in NC(CO)C(=O)NCO 407.6, N-O in hydroxylamine (NO) 265.9; ΔH 579.5 - 673.5 = -94.0 kJ/mol